Vibrations, calculated (gas phase, harmonic):

C1CC[C@H]2CCCN[C@H]2[C@H]2COCC[C@H]2C1, C14H25NO

Vibrational wavenumbers, cm⁻¹: 75, 108, 121, 145, 171, 180, 217, 248, 265, 272, 308, 326, 338, 372, 395, 416, 426, 494, 502, 517, 563, 616, 644, 690, 748, 764, 802, 824, 828, 855, 875, 888, 917, 932, 942, 952, 986, 999, 1014, 1021, 1042, 1054, 1065, 1072, 1090, 1096, 1120, 1133, 1146, 1152, 1161, 1165, 1187, 1194, 1202, 1232, 1236, 1246, 1258, 1268, 1294, 1301, 1313, 1324, 1328, 1333, 1348, 1348, 1363, 1371, 1374, 1384, 1387, 1388, 1391, 1403, 1405, 1412, 1413, 1423, 1437, 1483, 1487, 1491, 1495, 1496, 1500, 1509, 1510, 1512, 1515, 1525, 2846, 2927, 2955, 2997, 2999, 3003, 3011, 3020, 3026, 3029, 3038, 3043, 3045, 3052, 3054, 3069, 3076, 3079, 3079, 3080, 3092, 3097, 3100, 3104, 3525
Zero-point energy: 10.383 eV
Entropy at 298.15 K (vibrations below 60 cm^-1 counted as 60): 479.1 J/(mol K)
Rotational constants (GHz): 0.775, 0.437, 0.347

C1CC[C@H]2CCCN[C@H]2[C@H]2COCC[C@@H]2C1, C14H25NO

Vibrational wavenumbers, cm⁻¹: 49, 90, 124, 132, 156, 195, 224, 248, 270, 289, 294, 324, 330, 380, 402, 416, 473, 498, 513, 522, 537, 609, 652, 695, 761, 790, 804, 813, 831, 851, 870, 892, 904, 933, 937, 948, 966, 972, 1006, 1015, 1036, 1054, 1059, 1080, 1085, 1116, 1118, 1124, 1144, 1145, 1157, 1166, 1184, 1194, 1199, 1229, 1238, 1251, 1258, 1268, 1289, 1295, 1302, 1316, 1318, 1341, 1344, 1349, 1360, 1369, 1379, 1381, 1386, 1390, 1399, 1402, 1410, 1416, 1418, 1425, 1430, 1485, 1486, 1490, 1492, 1494, 1496, 1504, 1511, 1521, 1523, 1534, 2881, 2932, 2980, 3006, 3010, 3013, 3019, 3026, 3030, 3032, 3040, 3042, 3043, 3046, 3050, 3061, 3069, 3075, 3079, 3082, 3090, 3091, 3097, 3120, 3531
Zero-point energy: 10.385 eV
Entropy at 298.15 K (vibrations below 60 cm^-1 counted as 60): 482.2 J/(mol K)
Rotational constants (GHz): 0.802, 0.437, 0.328

C1CC[C@H]2CCCN[C@H]2[C@@H]2COCC[C@H]2C1, C14H25NO

Vibrational wavenumbers, cm⁻¹: 68, 93, 115, 152, 161, 202, 219, 244, 269, 290, 307, 316, 338, 374, 412, 426, 461, 479, 497, 522, 548, 578, 665, 683, 771, 778, 801, 811, 858, 871, 884, 890, 901, 919, 942, 960, 965, 1001, 1014, 1020, 1028, 1040, 1068, 1079, 1082, 1109, 1118, 1134, 1136, 1155, 1156, 1172, 1181, 1183, 1206, 1232, 1244, 1261, 1266, 1271, 1285, 1294, 1305, 1317, 1325, 1337, 1344, 1351, 1359, 1369, 1371, 1374, 1383, 1389, 1393, 1397, 1398, 1406, 1416, 1422, 1428, 1484, 1491, 1492, 1493, 1497, 1505, 1509, 1510, 1518, 1521, 1522, 2885, 2931, 2976, 2984, 3007, 3013, 3020, 3021, 3029, 3030, 3036, 3038, 3040, 3057, 3065, 3066, 3068, 3075, 3078, 3079, 3081, 3090, 3109, 3110, 3557
Zero-point energy: 10.388 eV
Entropy at 298.15 K (vibrations below 60 cm^-1 counted as 60): 480.4 J/(mol K)
Rotational constants (GHz): 0.781, 0.439, 0.311

C1CC[C@H]2CCCN[C@@H]2[C@H]2COCC[C@H]2C1, C14H25NO

Vibrational wavenumbers, cm⁻¹: 62, 86, 133, 150, 157, 184, 224, 244, 248, 278, 292, 328, 372, 390, 404, 422, 461, 476, 486, 533, 548, 581, 592, 673, 742, 773, 786, 811, 839, 863, 884, 899, 906, 938, 945, 963, 975, 988, 1005, 1023, 1034, 1051, 1070, 1079, 1090, 1096, 1116, 1124, 1136, 1151, 1158, 1165, 1169, 1187, 1215, 1222, 1249, 1252, 1259, 1272, 1284, 1292, 1300, 1315, 1322, 1329, 1343, 1357, 1360, 1368, 1369, 1378, 1383, 1385, 1388, 1393, 1401, 1408, 1410, 1419, 1432, 1479, 1480, 1484, 1491, 1494, 1498, 1502, 1510, 1511, 1513, 1520, 2956, 2970, 2984, 2992, 3005, 3018, 3019, 3022, 3026, 3031, 3037, 3042, 3045, 3054, 3061, 3066, 3074, 3077, 3077, 3083, 3089, 3095, 3099, 3106, 3559
Zero-point energy: 10.381 eV
Entropy at 298.15 K (vibrations below 60 cm^-1 counted as 60): 482.6 J/(mol K)
Rotational constants (GHz): 0.725, 0.461, 0.313

CS[C@H]1C[C@H](C(F)(F)Cl)[C@H]1NN, C6H11ClF2N2S

Vibrational wavenumbers, cm⁻¹: 42, 67, 73, 93, 115, 159, 173, 188, 208, 240, 300, 318, 324, 384, 420, 431, 497, 556, 595, 655, 699, 746, 762, 825, 855, 936, 970, 978, 989, 999, 1042, 1063, 1079, 1112, 1144, 1173, 1193, 1224, 1228, 1247, 1263, 1281, 1292, 1325, 1348, 1361, 1413, 1477, 1483, 1491, 1511, 1671, 3046, 3076, 3080, 3090, 3106, 3133, 3143, 3150, 3453, 3464, 3585
Zero-point energy: 4.857 eV
Entropy at 298.15 K (vibrations below 60 cm^-1 counted as 60): 484.5 J/(mol K)
Rotational constants (GHz): 1.095, 0.431, 0.368

CS[C@H]1C[C@H](C(F)(F)Cl)[C@@H]1NN, C6H11ClF2N2S

Vibrational wavenumbers, cm⁻¹: 45, 60, 72, 111, 120, 158, 167, 185, 216, 244, 275, 291, 353, 378, 428, 448, 483, 541, 584, 633, 732, 743, 770, 842, 889, 922, 960, 975, 976, 994, 1009, 1024, 1068, 1113, 1143, 1166, 1188, 1192, 1239, 1255, 1260, 1277, 1296, 1328, 1358, 1375, 1405, 1477, 1488, 1491, 1522, 1678, 3042, 3056, 3074, 3082, 3113, 3128, 3145, 3148, 3455, 3557, 3576
Zero-point energy: 4.855 eV
Entropy at 298.15 K (vibrations below 60 cm^-1 counted as 60): 484.7 J/(mol K)
Rotational constants (GHz): 1.034, 0.462, 0.354